**Computed deprotonation enthalpies (isolated molecules, 298.15 K, from a machine-learned potential, ±2 kJ/mol)**

CC(=O)CCC(Cl)c1ccc(C#N)cc1

| ion formed | atom | deprotonation enthalpy (kJ/mol) |
| --- | --- | --- |
| CC(=O)[CH-]CC(Cl)c1ccc(C#N)cc1 | C | 1457 |
| [CH2-]C(=O)CCC(Cl)c1ccc(C#N)cc1 | C | 1472 |

CC(=O)CCC(Cl)c1ccc(F)cc1

| ion formed | atom | deprotonation enthalpy (kJ/mol) |
| --- | --- | --- |
| CC(=O)[CH-]CC(Cl)c1ccc(F)cc1 | C | 1478 |
| [CH2-]C(=O)CCC(Cl)c1ccc(F)cc1 | C | 1490 |

CC(=O)CCC(Cl)c1ccncc1

| ion formed | atom | deprotonation enthalpy (kJ/mol) |
| --- | --- | --- |
| CC(=O)[CH-]CC(Cl)c1ccncc1 | C | 1472 |
| [CH2-]C(=O)CCC(Cl)c1ccncc1 | C | 1484 |

CC(=O)NC(Cl)CC#N

| ion formed | atom | deprotonation enthalpy (kJ/mol) |
| --- | --- | --- |
| CC(=O)[N-]C(Cl)CC#N | N | 1415 |
| [CH2-]C(=O)NC(Cl)CC#N | C | 1501 |

CC(=O)NC(Cl)Cc1ccncc1

| ion formed | atom | deprotonation enthalpy (kJ/mol) |
| --- | --- | --- |
| CC(=O)[N-]C(Cl)Cc1ccncc1 | N | 1429 |
| [CH2-]C(=O)NC(Cl)Cc1ccncc1 | C | 1506 |

CC(=O)NCC(Cl)NC(C)=O

| ion formed | atom | deprotonation enthalpy (kJ/mol) |
| --- | --- | --- |
| CC(=O)[N-]C(Cl)CNC(C)=O | N | 1422 |
| CC(=O)[N-]CC(Cl)NC(C)=O | N | 1427 |
| [CH2-]C(=O)NC(Cl)CNC(C)=O | C | 1499 |
| [CH2-]C(=O)NCC(Cl)NC(C)=O | C | 1499 |

CC(=O)NCC(Cl)c1ccc(F)cc1

| ion formed | atom | deprotonation enthalpy (kJ/mol) |
| --- | --- | --- |
| CC(=O)[N-]CC(Cl)c1ccc(F)cc1 | N | 1462 |
| [CH2-]C(=O)NCC(Cl)c1ccc(F)cc1 | C | 1531 |

CC(=O)OC(Cl)CCc1ccccc1

| ion formed | atom | deprotonation enthalpy (kJ/mol) |
| --- | --- | --- |
| [CH2-]C(=O)OC(Cl)CCc1ccccc1 | C | 1495 |

CC(=O)OC(Cl)Cc1ccc(F)cc1

| ion formed | atom | deprotonation enthalpy (kJ/mol) |
| --- | --- | --- |
| [CH2-]C(=O)OC(Cl)Cc1ccc(F)cc1 | C | 1494 |

CC(=O)OCC(Cl)c1ccc(C)cc1

| ion formed | atom | deprotonation enthalpy (kJ/mol) |
| --- | --- | --- |
| [CH2-]C(=O)OCC(Cl)c1ccc(C)cc1 | C | 1525 |

CC(C)(C)C(Cl)CO

| ion formed | atom | deprotonation enthalpy (kJ/mol) |
| --- | --- | --- |
| CC(C)(C)C(Cl)C[O-] | O | 1531 |